# Calculated tautomers (isolated molecules, 298.15 K, ±0.016 to 0.04 eV)

tautomer A	tautomer B	ΔH (A to B) (eV)	ΔG (A to B) (eV)	B at equilibrium (%)
C=C(O)C(F)(F)C(O)N(OC)c1cnn(C)c1	CON(c1cnn(C)c1)C(O)C(F)(F)C(C)=O	-0.371	-0.422	>99
CON=CC(C(=O)OC)(C(=O)OC)P(C)c1nn(C#N)c(=O)[nH]1	CON=CC(C(=O)OC)(C(=O)OC)P(C)c1nc(O)n(C#N)n1	0.562	0.569	<1
CON=CC(C(=O)OC)(C(=O)OC)P(C)c1nc(=O)n(C#N)[nH]1	CON=CC(C(=O)OC)(C(=O)OC)P(C)c1nc(O)n(C#N)n1	-0.149	-0.152	>99
CON=c1nco[nH]1	CONc1ncon1	-0.510	-0.513	>99
COC1=C(C(F)F)CC(=N)N1	COc1[nH]c(N)cc1C(F)F	-0.125	-0.137	>99
COC1=NC(N)=CC1C(F)F	COc1[nH]c(N)cc1C(F)F	0.137	0.090	3
COC1=C(C(F)F)CC(N)=N1	COc1[nH]c(N)cc1C(F)F	0.187	0.179	<1
COC1=NC(=N)CC1C(F)F	COc1[nH]c(N)cc1C(F)F	0.450	0.398	<1
COc1nc[nH]c1CN	COc1[nH]cnc1CN	0.210	0.233	<1
COC1=NN=C(C#Cc2ccccc2)C1=C(O)OC(C)(C)C	COc1[nH]nc(C#Cc2ccccc2)c1C(=O)OC(C)(C)C	-0.949	-0.954	>99
COc1n[nH]c(C#Cc2ccccc2)c1C(=O)OC(C)(C)C	COc1[nH]nc(C#Cc2ccccc2)c1C(=O)OC(C)(C)C	0.166	0.165	<1
COC1=NN=C(C#Cc2ccccc2)C1C(=O)OC(C)(C)C	COc1[nH]nc(C#Cc2ccccc2)c1C(=O)OC(C)(C)C	-0.623	-0.618	>99
COc1n[nH]c2c1CC2	COc1[nH]nc2c1CC2	0.060	0.049	13
COc1n[nH]cc1SC	COc1[nH]ncc1SC	0.171	0.165	<1